## Calculated bond dissociation enthalpies (isolated molecules, 298.15 K, some bonds left out, ±0.5 kcal/mol)

### c1ccc2[nH]ncc2c1

bond: radicals formed | bond dissociation enthalpy (kcal/mol)
C-H: [c]1n[nH]c2ccccc12 + [H] (hydrogen atom) | 117.1
C-H: [c]1cccc2cn[nH]c12 + [H] (hydrogen atom) | 113.9
C-H: [c]1ccc2[nH]ncc2c1 + [H] (hydrogen atom) | 113.3
C-H: [c]1cccc2[nH]ncc12 + [H] (hydrogen atom) | 113.3
C-H: [c]1ccc2cn[nH]c2c1 + [H] (hydrogen atom) | 112.9
N-H: C1=N[N]c2ccccc21 + [H] (hydrogen atom) | 98.9

### COC(=O)CC(=O)ON=C[N+](=O)[O-]

C-H: COC(=O)CC(=O)ON=[C][N+](=O)[O-] + [H] (hydrogen atom) | 112.0
C-O: C[O] (methoxy radical) + O=[C]CC(=O)ON=C[N+](=O)[O-] | 101.8
C-H: [CH2]OC(=O)CC(=O)ON=C[N+](=O)[O-] + [H] (hydrogen atom) | 100.5
C-H: COC(=O)[CH]C(=O)ON=C[N+](=O)[O-] + [H] (hydrogen atom) | 97.9
C-O: [CH3] (methyl radical) + [O]C(=O)CC(=O)ON=C[N+](=O)[O-] | 90.8
C-C: [CH2]C(=O)OC + O=[C]ON=C[N+](=O)[O-] | 88.3
C-C: CO[C]=O + [CH2]C(=O)ON=C[N+](=O)[O-] | 88.1
C-O: COC(=O)C[C]=O + [O]N=C[N+](=O)[O-] | 70.4
C-N: [CH]=NOC(=O)CC(=O)OC + O=[N+][O-] | 58.3
N-O: COC(=O)CC([O])=O + [N]=C[N+](=O)[O-] | 53.3

### C=CC(CC(C=C)[Si](C)(C)C)C(=O)O

C-H: [CH]=CC(CC(C=C)[Si](C)(C)C)C(=O)O + [H] (hydrogen atom) | 111.7
C-H: [CH]=CC(CC(C=C)C(=O)O)[Si](C)(C)C + [H] (hydrogen atom) | 111.5
O-H: C=CC(CC(C=C)[Si](C)(C)C)C([O])=O + [H] (hydrogen atom) | 109.3
C-H: C=[C]C(CC(C=C)[Si](C)(C)C)C(=O)O + [H] (hydrogen atom) | 109.1
C-O: C=CC([C]=O)CC(C=C)[Si](C)(C)C + [OH] (hydroxyl radical) | 108.8
C-H: C=[C]C(CC(C=C)C(=O)O)[Si](C)(C)C + [H] (hydrogen atom) | 106.9
C-H: [CH2][Si](C)(C)C(C=C)CC(C=C)C(=O)O + [H] (hydrogen atom) | 101.1
C-H: C=CC([CH]C(C=C)[Si](C)(C)C)C(=O)O + [H] (hydrogen atom) | 99.2
C-C: C=CC(C[CH][Si](C)(C)C)C(=O)O + [CH]=C (vinyl radical) | 97.9
C-C: [CH]=C (vinyl radical) + C=CC(C[CH]C(=O)O)[Si](C)(C)C | 93.8
C-Si: C=CC(CC(C=C)[Si](C)C)C(=O)O + [CH3] (methyl radical) | 92.5
C-H: C=C[C](CC(C=C)C(=O)O)[Si](C)(C)C + [H] (hydrogen atom) | 84.6
C-H: C=C[C](CC(C=C)[Si](C)(C)C)C(=O)O + [H] (hydrogen atom) | 79.9
C-C: C=C[CH]CC(C=C)[Si](C)(C)C + O=[C]O | 78.1
C-Si: C=C[CH]CC(C=C)C(=O)O + C[Si](C)C | 75.6
C-C: [CH2]C(C=C)C(=O)O + C=C[CH][Si](C)(C)C | 75.0
C-C: C=C[CH]C(=O)O + [CH2]C(C=C)[Si](C)(C)C | 68.7

### Nc1ccc(CCOO)cc1

C-H: Nc1[c]cc(CCOO)cc1 + [H] (hydrogen atom) | 113.1
C-H: Nc1c[c]c(CCOO)cc1 + [H] (hydrogen atom) | 112.5
C-C: Nc1cc[c]cc1 + [CH2]COO | 104.3
C-N: [NH2] (amino radical) + OOCCc1cc[c]cc1 | 104.0
N-H: [NH]c1ccc(CCOO)cc1 + [H] (hydrogen atom) | 90.3
C-H: Nc1ccc([CH]COO)cc1 + [H] (hydrogen atom) | 87.9
O-H: Nc1ccc(CCO[O])cc1 + [H] (hydrogen atom) | 85.0
C-O: [CH2]Cc1ccc(N)cc1 + [O]O | 70.9
O-O: Nc1ccc(CC[O])cc1 + [OH] (hydroxyl radical) | 44.0

### C#CN1CCC(OC(C)=O)C1

C-H: [C]#CN1CCC(OC(C)=O)C1 + [H] (hydrogen atom) | 112.4
C-N: [C]#C + CC(=O)OC1CC[N]C1 | 112.0
C-O: C#CN1CCC([O])C1 + C[C]=O (acetyl radical) | 100.4
C-H: C#CN1C[CH]C(OC(C)=O)C1 + [H] (hydrogen atom) | 99.0
C-H: C#CN1CC[C](OC(C)=O)C1 + [H] (hydrogen atom) | 99.0
C-H: C#CN1CCC(OC([CH2])=O)C1 + [H] (hydrogen atom) | 98.5
C-C: C#CN1CCC(O[C]=O)C1 + [CH3] (methyl radical) | 94.6
C-H: C#CN1[CH]CC(OC(C)=O)C1 + [H] (hydrogen atom) | 92.2
C-H: C#CN1[CH]C(OC(C)=O)CC1 + [H] (hydrogen atom) | 89.9
C-O: C#CN1C[CH]CC1 + CC([O])=O | 88.4

### OC1NCCCC1Br

O-H: [O]C1NCCCC1Br + [H] (hydrogen atom) | 108.5
C-H: OC1NC[CH]CC1Br + [H] (hydrogen atom) | 100.3
C-H: OC1NCCC[C]1Br + [H] (hydrogen atom) | 98.5
N-H: OC1[N]CCCC1Br + [H] (hydrogen atom) | 97.0
C-H: OC1NCC[CH]C1Br + [H] (hydrogen atom) | 96.3
C-H: OC1N[CH]CCC1Br + [H] (hydrogen atom) | 93.0
C-Br: OC1[CH]CCCN1 + [Br] (bromine atom) | 73.3